# Calculated reaction enthalpies from bond strengths (gas phase, 298.15 K, bond dissociation enthalpies in kJ/mol, from a machine-learned potential, ±2 kJ/mol)

FC(F)C1CCC1Oc1ccccc1 + [H][H] -> FCC1CCC1Oc1ccccc1 + F: ΔH -46.3 kJ/mol
  broken: C-F in FC(F)C1CCC1Oc1ccccc1 501.6, H-H in [H][H] 435.4
  formed: C-H in FCC1CCC1Oc1ccccc1 413.0, F-H in F 570.3